**Geometry and vibrations, calculated (isolated molecules, Å, at the energy minimum)**

C=C[C@H](N/C=C/S(C)(=O)=O)c1cccs1, C10H13NO2S2

28
C=C[C@H](N/C=C/S(C)(=O)=O)c1cccs1
C -2.3267 1.7934 -2.5754
C -2.2924 1.6962 -1.2496
C -1.3638 0.8049 -0.4640
N -0.6351 1.6283 0.4818
C 0.0278 1.1165 1.5461
C 0.1590 -0.1923 1.8373
S 1.0079 -0.6417 3.2750
C 2.5305 -1.3182 2.6807
O 0.2960 -1.7128 3.9106
O 1.3274 0.5501 4.0125
C -0.4462 -0.0275 -1.3160
C -0.6756 -1.2838 -1.8028
C 0.3879 -1.7625 -2.6169
C 1.4024 -0.8553 -2.7255
S 1.0734 0.5749 -1.8429
H -1.6640 1.2142 -3.2034
H -3.0310 2.4538 -3.0595
H -2.9754 2.2812 -0.6427
H -1.9822 0.1058 0.1141
H -0.6900 2.6243 0.3827
H 0.4781 1.8426 2.2107
H -0.2373 -1.0023 1.2444
H 2.3093 -2.1566 2.0256
H 3.0799 -0.5435 2.1545
H 3.0799 -1.6571 3.5562
H -1.5733 -1.8434 -1.5831
H 0.4034 -2.7328 -3.0879
H 2.3301 -0.9563 -3.2627

Vibrational wavenumbers, cm⁻¹: 26, 30, 40, 67, 90, 110, 122, 158, 167, 189, 223, 246, 296, 317, 321, 378, 435, 448, 452, 504, 519, 546, 589, 618, 627, 669, 714, 739, 750, 777, 785, 846, 873, 882, 918, 965, 975, 979, 991, 998, 1019, 1049, 1066, 1077, 1102, 1166, 1208, 1249, 1254, 1284, 1316, 1321, 1341, 1348, 1351, 1367, 1405, 1450, 1462, 1463, 1480, 1525, 1578, 1678, 1695, 2985, 3059, 3148, 3159, 3164, 3174, 3194, 3204, 3219, 3225, 3248, 3254, 3667
Zero-point energy: 136.3 kcal/mol
Entropy at 298.15 K (vibrations below 60 cm^-1 counted as 60): 536.2 J/(mol K)
Rotational constants (GHz): 0.806, 0.286, 0.245

C=C[C@H](N/C=C/[S@](C)=O)C(F)(F)F, C7H10F3NOS

23
C=C[C@H](N/C=C/[S@](C)=O)C(F)(F)F
C -0.8286 0.3473 -2.0744
C -0.9010 1.3897 -1.2533
C -1.0913 1.2707 0.2405
N -1.2202 -0.0637 0.7500
C -0.1320 -0.8751 0.9462
C 1.1600 -0.5379 0.8349
S 2.3566 -1.7511 1.3049
C 3.1416 -1.9122 -0.3048
O 1.6185 -3.0178 1.5343
C -2.3111 2.0632 0.6917
F -2.2862 3.3033 0.1969
F -3.4451 1.4833 0.2777
F -2.3731 2.1603 2.0175
H -0.6848 0.4893 -3.1349
H -0.9010 -0.6673 -1.7086
H -0.8089 2.3977 -1.6365
H -0.2476 1.7462 0.7485
H -2.0999 -0.5221 0.5916
H -0.3633 -1.8890 1.2505
H 1.5373 0.4325 0.5440
H 3.5493 -0.9480 -0.6049
H 3.9408 -2.6421 -0.2005
H 2.3897 -2.2573 -1.0112

Vibrational wavenumbers, cm⁻¹: 35, 40, 60, 91, 107, 112, 166, 194, 225, 238, 246, 304, 344, 369, 381, 392, 425, 472, 518, 554, 570, 602, 655, 694, 736, 744, 817, 909, 948, 959, 963, 971, 991, 1019, 1025, 1107, 1131, 1172, 1222, 1245, 1258, 1301, 1324, 1326, 1339, 1345, 1383, 1449, 1452, 1468, 1544, 1684, 1699, 3040, 3048, 3148, 3156, 3157, 3180, 3182, 3196, 3251, 3641
Zero-point energy: 106.3 kcal/mol
Entropy at 298.15 K (vibrations below 60 cm^-1 counted as 60): 502.5 J/(mol K)
Rotational constants (GHz): 1.469, 0.302, 0.279

C=C[C@H](N/C=C\[S@](C)=O)C(F)(F)F, C7H10F3NOS

23
C=C[C@H](N/C=C\[S@](C)=O)C(F)(F)F
C 1.9423 -1.2437 -0.1366
C 1.7216 -0.8592 -1.3911
C 0.4750 -0.1343 -1.8353
N -0.4879 0.0939 -0.7936
C -0.4892 1.2882 -0.1280
C -0.9864 1.5401 1.0984
S -1.7237 0.2909 2.0983
C -0.9499 0.7778 3.6428
O -1.0955 -1.0088 1.7102
C -0.2063 -0.8834 -2.9751
F -1.2012 -0.1692 -3.5016
F 0.6636 -1.1415 -3.9604
F -0.7137 -2.0469 -2.5669
H 2.8583 -1.7554 0.1199
H 1.2257 -1.0715 0.6561
H 2.4536 -1.0562 -2.1638
H 0.7523 0.8321 -2.2641
H -0.7244 -0.7071 -0.2186
H -0.0683 2.1162 -0.6864
H -1.0158 2.5496 1.4795
H -1.2878 0.0750 4.4002
H -1.2715 1.7861 3.8981
H 0.1293 0.7274 3.5178

Vibrational wavenumbers, cm⁻¹: 26, 35, 54, 70, 98, 114, 197, 217, 224, 244, 294, 313, 332, 343, 372, 412, 500, 532, 565, 585, 613, 637, 677, 703, 730, 763, 776, 902, 950, 956, 976, 980, 987, 1023, 1049, 1062, 1121, 1170, 1210, 1224, 1294, 1309, 1327, 1330, 1345, 1385, 1402, 1455, 1463, 1469, 1508, 1686, 1700, 3044, 3055, 3146, 3152, 3161, 3164, 3179, 3213, 3243, 3494
Zero-point energy: 106.6 kcal/mol
Entropy at 298.15 K (vibrations below 60 cm^-1 counted as 60): 497.9 J/(mol K)
Rotational constants (GHz): 1.418, 0.349, 0.328

C=C[C@H](N/C=C\[S@@](C)=O)C(F)(F)F, C7H10F3NOS

23
C=C[C@H](N/C=C\[S@@](C)=O)C(F)(F)F
C 2.0683 -1.5194 -1.0940
C 2.0526 -1.4746 0.2359
C 0.9211 -0.8996 1.0479
N -0.0623 -0.2122 0.2631
C -1.3597 -0.6191 0.2266
C -2.2914 -0.1990 -0.6551
S -1.8941 0.8543 -2.0039
C -2.0197 2.4338 -1.1525
O -0.4336 0.6874 -2.2995
C 1.4593 0.0421 2.1219
F 2.3599 -0.5791 2.8943
F 2.0469 1.1163 1.5965
F 0.4773 0.4677 2.9207
H 2.9132 -1.9520 -1.6088
H 1.2600 -1.1330 -1.7010
H 2.8822 -1.8693 0.8077
H 0.4311 -1.7028 1.6051
H 0.2533 0.2759 -0.5712
H -1.6440 -1.3334 0.9904
H -3.2956 -0.5906 -0.6287
H -3.0538 2.5875 -0.8513
H -1.7091 3.2008 -1.8582
H -1.3619 2.4182 -0.2860

Vibrational wavenumbers, cm⁻¹: 12, 35, 55, 73, 101, 128, 204, 214, 233, 246, 300, 327, 332, 362, 377, 445, 467, 524, 564, 584, 615, 650, 666, 697, 726, 763, 783, 891, 952, 959, 976, 980, 997, 1021, 1045, 1061, 1131, 1169, 1209, 1227, 1291, 1314, 1330, 1332, 1342, 1394, 1401, 1455, 1467, 1467, 1503, 1684, 1699, 3044, 3047, 3149, 3153, 3155, 3165, 3183, 3228, 3245, 3433
Zero-point energy: 106.6 kcal/mol
Entropy at 298.15 K (vibrations below 60 cm^-1 counted as 60): 494.9 J/(mol K)
Rotational constants (GHz): 1.183, 0.401, 0.357

C=C[C@H](N/C=C\[S@@](C)=O)C(F)F, C7H11F2NOS

23
C=C[C@H](N/C=C\[S@@](C)=O)C(F)F
C 0.2630 -1.5896 2.1765
C 0.9277 -0.4418 2.2955
C 0.8986 0.6639 1.2718
N 0.1045 0.3649 0.1065
C -1.1644 0.8490 -0.0004
C -2.1284 0.3797 -0.8207
S -1.9340 -1.0828 -1.7724
C -1.1887 -0.3517 -3.2367
O -0.8440 -1.8976 -1.1431
C 2.3091 1.0081 0.8174
F 2.2892 2.1311 0.0606
F 3.0871 1.2732 1.8991
H 0.3339 -2.3393 2.9508
H -0.3586 -1.8158 1.3198
H 1.5445 -0.2552 3.1654
H 0.5075 1.5772 1.7291
H 0.2149 -0.5621 -0.3007
H -1.3861 1.7043 0.6271
H -3.1076 0.8315 -0.8378
H -0.2873 0.1796 -2.9391
H -1.9065 0.3281 -3.6912
H -0.9529 -1.1660 -3.9180
H 2.7784 0.2112 0.2404

Vibrational wavenumbers, cm⁻¹: 18, 38, 65, 81, 107, 125, 210, 220, 239, 261, 326, 346, 356, 373, 448, 462, 479, 568, 604, 651, 661, 674, 700, 776, 802, 951, 959, 974, 980, 986, 1027, 1041, 1052, 1096, 1120, 1140, 1164, 1217, 1282, 1291, 1329, 1331, 1363, 1386, 1394, 1436, 1455, 1465, 1467, 1504, 1682, 1696, 3043, 3045, 3097, 3147, 3152, 3155, 3164, 3179, 3223, 3243, 3412
Zero-point energy: 111.8 kcal/mol
Entropy at 298.15 K (vibrations below 60 cm^-1 counted as 60): 482.1 J/(mol K)
Rotational constants (GHz): 1.377, 0.434, 0.378

C=C[C@H](N/C=C/[S@](C)=O)C(N)=O, C7H12N2O2S

24
C=C[C@H](N/C=C/[S@](C)=O)C(N)=O
C 0.0284 1.8692 -1.5602
C 0.9087 1.1436 -0.8725
C 0.9921 -0.3567 -0.9454
N 1.0540 -0.9655 0.3529
C -0.0747 -1.1359 1.1065
C -1.2802 -0.5854 0.8897
S -2.5814 -0.9944 2.0100
C -2.7860 0.6446 2.7236
O -1.9909 -1.8353 3.0810
C 2.2380 -0.8223 -1.7169
N 2.4649 -0.1723 -2.8787
O 2.9245 -1.7419 -1.3168
H -0.7099 1.3974 -2.1973
H 0.0137 2.9472 -1.4958
H 1.6293 1.6189 -0.2172
H 0.1239 -0.7270 -1.5114
H 1.7664 -1.6780 0.4176
H 0.0402 -1.7689 1.9785
H -1.5372 0.0564 0.0597
H -3.5859 0.5811 3.4577
H -3.0506 1.3486 1.9361
H -1.8453 0.9204 3.1954
H 1.9770 0.6775 -3.0903
H 3.2809 -0.4214 -3.4062

Vibrational wavenumbers, cm⁻¹: 44, 44, 61, 87, 108, 121, 179, 221, 239, 255, 271, 311, 321, 365, 383, 428, 455, 506, 543, 566, 622, 644, 676, 693, 713, 740, 822, 914, 947, 952, 971, 974, 996, 1026, 1085, 1107, 1123, 1159, 1239, 1259, 1275, 1310, 1324, 1333, 1337, 1386, 1452, 1459, 1468, 1512, 1624, 1679, 1686, 1773, 2959, 3039, 3138, 3146, 3156, 3167, 3178, 3206, 3237, 3570, 3605, 3740
Zero-point energy: 120.0 kcal/mol
Entropy at 298.15 K (vibrations below 60 cm^-1 counted as 60): 493.1 J/(mol K)
Rotational constants (GHz): 1.696, 0.365, 0.314